Conformers (calculated, gas phase, atoms numbered as in the SMILES, hydrogens last, machine-learned potential, ±0.4 kJ/mol)

CS(=O)(=O)COC(=O)[C@H](N)C(N)=O

conformer: shape, relative energy (kJ/mol)
1: C1-S2-C5-O6 -94°; S2-C5-O6-C7 86°; C5-O6-C7-O8 1°; O6-C7-C9-N10 -148°; C7-C9-N10-H20 -41°; hydrogen bond N12-H···O3 2.10 Å, 0.00
2: C1-S2-C5-O6 65°; S2-C5-O6-C7 -103°; C5-O6-C7-O8 -4°; O6-C7-C9-N10 50°; C7-C9-N10-H20 75°, 0.84
3: C1-S2-C5-O6 109°; S2-C5-O6-C7 -77°; C5-O6-C7-O8 0°; O6-C7-C9-N10 -143°; C7-C9-N10-H20 77°, 4.72

CS(=O)(=O)COC(=O)[C@H](N)Cc1ccccc1

1: C1-S2-C5-O6 56°; S2-C5-O6-C7 101°; C5-O6-C7-O8 3°; O6-C7-C9-N10 -142°; C7-C9-N10-H24 62°, 0.00
2: C1-S2-C5-O6 60°; S2-C5-O6-C7 155°; C5-O6-C7-O8 5°; O6-C7-C9-N10 -173°; C7-C9-N10-H24 57°, 0.67
3: C1-S2-C5-O6 -80°; S2-C5-O6-C7 91°; C5-O6-C7-O8 -6°; O6-C7-C9-N10 -163°; C7-C9-N10-H24 -170°, 1.07
4: C1-S2-C5-O6 -64°; S2-C5-O6-C7 -107°; C5-O6-C7-O8 -3°; O6-C7-C9-N10 -137°; C7-C9-N10-H24 -52°, 4.39
5: C1-S2-C5-O6 -60°; S2-C5-O6-C7 101°; C5-O6-C7-O8 10°; O6-C7-C9-N10 59°; C7-C9-N10-H24 172°, 5.79

CS(=O)(=O)COC(=O)[C@H](N)Cl

1: C1-S2-C5-O6 -63°; S2-C5-O6-C7 99°; C5-O6-C7-O8 2°; O6-C7-C9-N10 -150°; C7-C9-N10-H18 -48°, 0.00
2: C1-S2-C5-O6 64°; S2-C5-O6-C7 -101°; C5-O6-C7-O8 -2°; O6-C7-C9-N10 39°; C7-C9-N10-H18 178°, 2.63
3: C1-S2-C5-O6 100°; S2-C5-O6-C7 -81°; C5-O6-C7-O8 1°; O6-C7-C9-N10 -152°; C7-C9-N10-H18 -175°, 4.05
4: C1-S2-C5-O6 -64°; S2-C5-O6-C7 -104°; C5-O6-C7-O8 -2°; O6-C7-C9-N10 -154°; C7-C9-N10-H18 -46°, 5.44

CS(=O)(=O)COC(=O)C(N)N

1: C1-S2-C5-O6 109°; S2-C5-O6-C7 -75°; C5-O6-C7-O8 -7°; O6-C7-C9-N10 146°; C7-C9-N10-H18 48°, 0.00
2: C1-S2-C5-O6 -68°; S2-C5-O6-C7 -101°; C5-O6-C7-O8 -13°; O6-C7-C9-N10 -91°; C7-C9-N10-H18 -55°, 2.35
3: C1-S2-C5-O6 63°; S2-C5-O6-C7 -99°; C5-O6-C7-O8 0°; O6-C7-C9-N10 -138°; C7-C9-N10-H18 -52°, 4.42
4: C1-S2-C5-O6 108°; S2-C5-O6-C7 -76°; C5-O6-C7-O8 -4°; O6-C7-C9-N10 175°; C7-C9-N10-H18 -57°, 5.36
5: C1-S2-C5-O6 107°; S2-C5-O6-C7 -76°; C5-O6-C7-O8 -6°; O6-C7-C9-N10 149°; C7-C9-N10-H18 167°, 7.64

CS(=O)(=O)COC(=O)[C@H](N)S

1: C1-S2-C5-O6 -75°; S2-C5-O6-C7 91°; C5-O6-C7-O8 9°; O6-C7-C9-N10 -165°; C7-C9-N10-H18 -38°, 0.00
2: C1-S2-C5-O6 69°; S2-C5-O6-C7 -97°; C5-O6-C7-O8 4°; O6-C7-C9-N10 -156°; C7-C9-N10-H18 -170°, 1.13
3: C1-S2-C5-O6 -59°; S2-C5-O6-C7 -179°; C5-O6-C7-O8 3°; O6-C7-C9-N10 -145°; C7-C9-N10-H18 -48°, 1.50
4: C1-S2-C5-O6 -57°; S2-C5-O6-C7 -92°; C5-O6-C7-O8 -12°; O6-C7-C9-N10 47°; C7-C9-N10-H18 -64°, 4.18
5: C1-S2-C5-O6 108°; S2-C5-O6-C7 -76°; C5-O6-C7-O8 -3°; O6-C7-C9-N10 -141°; C7-C9-N10-H18 64°, 6.17

CS[C@H](N)C(=O)OCBr

1: C1-S2-C3-N4 -171°; S2-C3-N4-H14 56°; S2-C3-C5-O6 -90°; C3-C5-O7-C8 -172°; C5-O7-C8-Br9 83°, 0.00
2: C1-S2-C3-N4 -166°; S2-C3-N4-H14 -65°; S2-C3-C5-O6 -89°; C3-C5-O7-C8 -178°; C5-O7-C8-Br9 -86°, 2.39
3: C1-S2-C3-N4 56°; S2-C3-N4-H14 -75°; S2-C3-C5-O6 90°; C3-C5-O7-C8 175°; C5-O7-C8-Br9 -177°, 4.38
4: C1-S2-C3-N4 60°; S2-C3-N4-H14 81°; S2-C3-C5-O6 113°; C3-C5-O7-C8 -178°; C5-O7-C8-Br9 85°, 5.14
5: C1-S2-C3-N4 -156°; S2-C3-N4-H14 44°; S2-C3-C5-O6 97°; C3-C5-O7-C8 174°; C5-O7-C8-Br9 -172°, 6.65